# Calculated conformers (gas phase, atoms numbered as in the SMILES, hydrogens last, machine-learned potential, ±0.4 kJ/mol)

## NNc1cnccc1COc1ccc(CO)c(C(F)F)c1

conformer: shape | energy above the lowest (kJ/mol)
1: H22-N1-N2-C3 -147°; N1-N2-C3-C4 12°; C7-C8-C9-O10 -121°; C8-C9-O10-C11 178°; C9-O10-C11-C12 -178° | 0.00
2: H22-N1-N2-C3 -148°; N1-N2-C3-C4 12°; C7-C8-C9-O10 -121°; C8-C9-O10-C11 -176°; C9-O10-C11-C12 -4° | 0.22
3: H22-N1-N2-C3 -81°; N1-N2-C3-C4 16°; C7-C8-C9-O10 -122°; C8-C9-O10-C11 -179°; C9-O10-C11-C12 -3° | 0.77
4: H22-N1-N2-C3 -38°; N1-N2-C3-C4 -25°; C7-C8-C9-O10 -137°; C8-C9-O10-C11 64°; C9-O10-C11-C12 -169° | 1.84
5: H22-N1-N2-C3 -159°; N1-N2-C3-C4 -125°; C7-C8-C9-O10 -22°; C8-C9-O10-C11 -73°; C9-O10-C11-C12 0° | 2.78

## NNc1cnccc1Cc1cc2n[nH]cc2cc1NO

1: H21-N1-N2-C3 -80°; N1-N2-C3-C4 17°; C7-C8-C9-C10 -119°; C8-C9-C10-C11 -117°; C17-C18-N19-O20 13° | 0.00
2: H21-N1-N2-C3 -82°; N1-N2-C3-C4 19°; C7-C8-C9-C10 12°; C8-C9-C10-C11 -107°; C17-C18-N19-O20 14° | 1.82
3: H21-N1-N2-C3 -80°; N1-N2-C3-C4 16°; C7-C8-C9-C10 -108°; C8-C9-C10-C11 7°; C17-C18-N19-O20 -16° | 3.99
4: H21-N1-N2-C3 -23°; N1-N2-C3-C4 121°; C7-C8-C9-C10 -91°; C8-C9-C10-C11 28°; C17-C18-N19-O20 14° | 9.77

## NNc1cnccn1

1: H9-N1-N2-C3 86°; N1-N2-C3-C4 167° | 0.00
2: H9-N1-N2-C3 -97°; N1-N2-C3-C4 -25° | 3.98
3: H9-N1-N2-C3 -83°; N1-N2-C3-C4 24° | 4.49

## NNc1cncnc1[C@H](O)[C@H]1CCCCSC1

1: H18-N1-N2-C3 -81°; N1-N2-C3-C4 20°; N7-C8-C9-O10 20°; C8-C9-O10-H24 -21°; C8-C9-C11-C12 52°; hydrogen bond O10-H···N7 2.01 Å | 0.00
2: H18-N1-N2-C3 154°; N1-N2-C3-C4 129°; N7-C8-C9-O10 34°; C8-C9-O10-H24 -33°; C8-C9-C11-C12 72°; hydrogen bond O10-H···N7 2.11 Å | 3.49
3: H18-N1-N2-C3 84°; N1-N2-C3-C4 -26°; N7-C8-C9-O10 33°; C8-C9-O10-H24 -26°; C8-C9-C11-C12 -69°; hydrogen bond O10-H···N7 2.04 Å | 3.96
4: H18-N1-N2-C3 -146°; N1-N2-C3-C4 18°; N7-C8-C9-O10 -133°; C8-C9-O10-H24 171°; C8-C9-C11-C12 172°; hydrogen bond N2-H···O10 2.01 Å | 4.57
5: H18-N1-N2-C3 -95°; N1-N2-C3-C4 -14°; N7-C8-C9-O10 125°; C8-C9-O10-H24 -179°; C8-C9-C11-C12 -70°; hydrogen bond N2-H···O10 2.03 Å | 6.23

## NNc1cncnc1[C@H](O)[C@@H]1CCCCSC1

1: H18-N1-N2-C3 146°; N1-N2-C3-C4 -16°; N7-C8-C9-O10 137°; C8-C9-O10-H24 -110°; C8-C9-C11-C12 -167°; hydrogen bond N2-H···O10 1.95 Å | 0.00
2: H18-N1-N2-C3 -35°; N1-N2-C3-C4 -23°; N7-C8-C9-O10 15°; C8-C9-O10-H24 -11°; C8-C9-C11-C12 -171°; hydrogen bond O10-H···N7 1.96 Å | 2.22
3: H18-N1-N2-C3 146°; N1-N2-C3-C4 -20°; N7-C8-C9-O10 16°; C8-C9-O10-H24 -12°; C8-C9-C11-C12 -167°; hydrogen bond O10-H···N7 1.97 Å | 7.02
4: H18-N1-N2-C3 -81°; N1-N2-C3-C4 18°; N7-C8-C9-O10 -132°; C8-C9-O10-H24 69°; C8-C9-C11-C12 -49°; hydrogen bond N2-H···O10 2.09 Å | 9.47
5: H18-N1-N2-C3 -146°; N1-N2-C3-C4 21°; N7-C8-C9-O10 32°; C8-C9-O10-H24 -25°; C8-C9-C11-C12 57°; hydrogen bond O10-H···N7 2.03 Å | 11.45

## NNc1cncnc1NN

1: H11-N1-N2-C3 -82°; N1-N2-C3-C4 13°; N7-C8-N9-N10 11°; C8-N9-N10-H17 22° | 0.00
2: H11-N1-N2-C3 162°; N1-N2-C3-C4 128°; N7-C8-N9-N10 -10°; C8-N9-N10-H17 86° | 0.36
3: H11-N1-N2-C3 89°; N1-N2-C3-C4 8°; N7-C8-N9-N10 10°; C8-N9-N10-H17 22° | 2.54